**Reaction enthalpies from bond strengths (computed, gas phase, 298.15 K, bond dissociation enthalpies in kcal/mol, ±0.6 kcal/mol)**

CC(C)(C)C1CC(C2CC2)C(=O)O1 + ClCl -> CC(C)(C)C1CC(Cl)(C2CC2)C(=O)O1 + Cl: ΔH -29.4 kcal/mol
  broken: C-H in CC(C)(C)C1CC(C2CC2)C(=O)O1 87.7, Cl-Cl in ClCl 57.8
  formed: C-Cl in CC(C)(C)C1CC(Cl)(C2CC2)C(=O)O1 71.9, H-Cl in Cl 103.0